Effects of one substituent, calculated (gas phase, 298.15 K, ±2 kJ/mol)

Bond dissociation enthalpy:

substituent: molecule | product | bond dissociation enthalpy (kJ/mol)
tert-butyl: CC(C)(C)CN(C=O)CCCl | CC(C)(C)C[N]CCCl + [CH]=O | 389
H: CN(C=O)CCCl | C[N]CCCl + [CH]=O | 392
methoxymethyl: COCCN(C=O)CCCl | COCC[N]CCCl + [CH]=O | 395
dimethylamino: CN(C)CN(C=O)CCCl | CN(C)C[N]CCCl + [CH]=O | 398
4-fluorophenyl: O=CN(CCCl)Cc1ccc(F)cc1 | [CH]=O + Fc1ccc(C[N]CCCl)cc1 | 399

Deprotonation enthalpy:

substituent: molecule | product | deprotonation enthalpy (kJ/mol)
trifluoromethyl: Nc1ccc(C(F)(F)F)[nH]1 | Nc1ccc(C(F)(F)F)[n-]1 | 1427
acetamido: CC(=O)Nc1ccc(N)[nH]1 | CC(=O)Nc1ccc(N)[n-]1 | 1448
phenyl: Nc1ccc(-c2ccccc2)[nH]1 | Nc1ccc(-c2ccccc2)[n-]1 | 1452
4-methylphenyl: Cc1ccc(-c2ccc(N)[nH]2)cc1 | Cc1ccc(-c2ccc(N)[n-]2)cc1 | 1455
isopropyl: CC(C)c1ccc(N)[nH]1 | CC(C)c1ccc(N)[n-]1 | 1488

Proton affinity:

substituent: molecule | product | proton affinity (kJ/mol)
hydroxy: NC(=O)C1CCN(O)C1 | NC(=O)C1CC[NH+](O)C1 | 951
acetamido: CC(=O)NN1CCC(C(N)=O)C1 | CC(=O)N[NH+]1CCC(C(N)=O)C1 | 970
dimethylamino: CN(C)N1CCC(C(N)=O)C1 | CN(C)[NH+]1CCC(C(N)=O)C1 | 992
cyclopropyl: NC(=O)C1CCN(C2CC2)C1 | NC(=O)C1CC[NH+](C2CC2)C1 | 993
tert-butyl: CC(C)(C)N1CCC(C(N)=O)C1 | CC(C)(C)[NH+]1CCC(C(N)=O)C1 | 1015